**Conformers of Fc1ccc2c(C3CC3)c[nH]c2c1, computed (gas phase, atoms numbered as in the SMILES, hydrogens last, from a machine-learned potential, ±0.1 kcal/mol)**

conformer,shape,energy above the lowest (kcal/mol)
1,C5-C6-C7-C8 79°,0.00
2,C5-C6-C7-C8 36°,0.68